# Bonds broken and formed, calculated (gas phase, 298.15 K, bond dissociation enthalpies in kcal/mol, ±0.5 kcal/mol)

Cc1c[nH]c(C(C)(C)C)n1 + O → Cc1c[nH]c(O)n1 + CC(C)C: ΔH 8.5 kcal/mol
  broken: C-C in Cc1c[nH]c(C(C)(C)C)n1 105.8, O-H in O 118.6
  formed: C-O in Cc1c[nH]c(O)n1 119.1, C-H in CC(C)C 96.8